## Electron affinities of radicals (calculated, gas phase, 298.15 K, ±0.02 eV)

radical: anion, electron affinity (eV)
- [NH]N1CCOC(CN)C1: [NH-]N1CCOC(CN)C1, 0.399
- [NH]CC1CN(N)CCO1: [NH-]CC1CN(N)CCO1, 0.877
- [NH]CC1CN(S)CCO1: [NH-]CC1CN(S)CCO1, 0.883
- [NH]CC1CNCCO1: [NH-]CC1CNCCO1, 0.902
- NCC1C[N]CCO1: NCC1C[N-]CCO1, 1.020
- [NH]CC1CN(F)CCO1: [NH-]CC1CN(F)CCO1, 1.152
- [NH]CN1CCOC(Br)C1: [NH-]CN1CCOC(Br)C1, 1.420
- [NH]CN1CCOC(C(F)(F)F)C1: [NH-]CN1CCOC(C(F)(F)F)C1, 1.431
- NCC1CN([S])CCO1: NCC1CN([S-])CCO1, 1.550